# Computed deprotonation enthalpy by substituent (gas phase, 298.15 K, ±2 kJ/mol)

| substituent | molecule | product | deprotonation enthalpy (kJ/mol) |
| --- | --- | --- | --- |
| dihydroxyboryl | CC(=O)OC(C)CB(O)O | [CH2-]C(=O)OC(C)CB(O)O | 1516.3 |
| 2-hydroxyethyl | CC(=O)OC(C)CCCO | [CH2-]C(=O)OC(C)CCCO | 1522.4 |
| 4-pyridyl | CC(=O)OC(C)Cc1ccncc1 | [CH2-]C(=O)OC(C)Cc1ccncc1 | 1523.0 |
| methylthio | CSCC(C)OC(C)=O | [CH2-]C(=O)OC(C)CSC | 1535.4 |
| aminomethyl | CC(=O)OC(C)CCN | [CH2-]C(=O)OC(C)CCN | 1536.3 |
| phenyl | CC(=O)OC(C)Cc1ccccc1 | [CH2-]C(=O)OC(C)Cc1ccccc1 | 1538.8 |
| benzyl | CC(=O)OC(C)CCc1ccccc1 | [CH2-]C(=O)OC(C)CCc1ccccc1 | 1539.7 |
| silyl | CC(=O)OC(C)C[SiH3] | [CH2-]C(=O)OC(C)C[SiH3] | 1540.9 |
| 4-aminophenyl | CC(=O)OC(C)Cc1ccc(N)cc1 | [CH2-]C(=O)OC(C)Cc1ccc(N)cc1 | 1544.7 |
| vinyl | C=CCC(C)OC(C)=O | C=CCC(C)OC([CH2-])=O | 1548.7 |
| ethyl | CCCC(C)OC(C)=O | [CH2-]C(=O)OC(C)CCC | 1551.9 |
| methyl | CCC(C)OC(C)=O | [CH2-]C(=O)OC(C)CC | 1556.3 |